# Conformers, computed (isolated molecules, atoms numbered as in the SMILES, hydrogens last, ±0.1 kcal/mol)

## C1CC[C@@H]2CCCN[C@H]3CCC[C@@]23CC1

conformer: shape | relative energy (kcal/mol)
1: differs in other angles | 0.00
2: differs in other angles | 1.75
3: differs in other angles | 1.80
4: differs in other angles | 2.21
5: differs in other angles | 7.39

## CO[C@@](C)(O)C1CCC1

1: C1-O2-C3-C4 -55°; O2-C3-O5-H16 64°; O2-C3-C6-C7 -52° | 0.00
2: C1-O2-C3-C4 -54°; O2-C3-O5-H16 59°; O2-C3-C6-C7 -172° | 0.33
3: C1-O2-C3-C4 176°; O2-C3-O5-H16 -63°; O2-C3-C6-C7 173° | 0.51
4: C1-O2-C3-C4 179°; O2-C3-O5-H16 -65°; O2-C3-C6-C7 55° | 1.29
5: C1-O2-C3-C4 -53°; O2-C3-O5-H16 63°; O2-C3-C6-C7 -179° | 1.35

## CN(c1ccc2cccnc2c1)[C@@H]1C[C@@H](CN)[C@@H](CN)C[C@@H]1O

1: C1-N2-C3-C4 173°; C1-N2-C13-C14 24°; C14-C15-C16-N17 -153°; C15-C16-N17-H39 -88°; C15-C18-C19-N20 -55°; N2 on C13 equatorial; C16 on C15 axial; C19 on C18 equatorial; O23 on C22 axial | 0.00
2: C1-N2-C3-C4 -134°; C1-N2-C13-C14 -175°; C14-C15-C16-N17 -56°; C15-C16-N17-H39 72°; C15-C18-C19-N20 -58°; N2 on C13 equatorial; C16 on C15 axial; C19 on C18 equatorial; O23 on C22 axial | 0.54
3: C1-N2-C3-C4 76°; C1-N2-C13-C14 -174°; C14-C15-C16-N17 -138°; C15-C16-N17-H39 -164°; C15-C18-C19-N20 -55°; N2 on C13 equatorial; C16 on C15 axial; C19 on C18 equatorial; O23 on C22 axial; hydrogen bond N17-H···N20 2.25 Å | 0.62
4: C1-N2-C3-C4 68°; C1-N2-C13-C14 -174°; C14-C15-C16-N17 -171°; C15-C16-N17-H39 33°; C15-C18-C19-N20 -53°; N2 on C13 equatorial; C16 on C15 axial; C19 on C18 equatorial; O23 on C22 axial | 0.88
5: C1-N2-C3-C4 -179°; C1-N2-C13-C14 47°; C14-C15-C16-N17 69°; C15-C16-N17-H39 82°; C15-C18-C19-N20 -56°; N2 on C13 equatorial; C16 on C15 axial; C19 on C18 equatorial; O23 on C22 axial | 1.24